## Computed tautomeric equilibria (isolated molecules, 298.15 K, ±1.9 kJ/mol)

tautomer A                tautomer B            ΔH (A to B) (kJ/mol)  ΔG (A to B) (kJ/mol)  B at equilibrium (%)
O=c1ccnc(CO)[nH]1         OCc1nccc(O)n1         0                     2                     29
O=c1cc[nH]c(CO)n1         OCc1nccc(O)n1         -32                   -28                   >99
O=c1cc[nH]c(-c2ccccc2)n1  Oc1ccnc(-c2ccccc2)n1  -38                   -36                   >99
O=c1ccnc(-c2ccccc2)[nH]1  Oc1ccnc(-c2ccccc2)n1  -1                    0                     52
O=c1ccnc(C(F)(F)F)[nH]1   Oc1ccnc(C(F)(F)F)n1   -4                    -3                    79
O=c1cc[nH]c(C(F)(F)F)n1   Oc1ccnc(C(F)(F)F)n1   -38                   -36                   >99
O=c1cc[nH]c(Cl)n1         Oc1ccnc(Cl)n1         -34                   -31                   >99
O=c1ccnc(Cl)[nH]1         Oc1ccnc(Cl)n1         -1                    0                     50